Heats of reaction, calculated (gas phase, 298.15 K, ±0.6 kcal/mol):

reaction                                                                      type                                reaction enthalpy (kcal/mol)
CC#CCC(F)N(C)C + ClCl (chlorine) → CC#CCC(F)N(C)CCl + Cl (hydrogen chloride)  chlorination of a saturated carbon  -31.9
CC#CCC(F)N(C)C + C (methane) → C#CC (propyne) + CCC(F)N(C)C                   exchange of groups with methane     4.9